Electron affinities of radicals (computed, gas phase, 298.15 K, machine-learned potential, ±0.5 kcal/mol):

radical	anion	electron affinity (kcal/mol)
[O]CCc1ccncn1	[O-]CCc1ccncn1	54.7